**Calculated conformers (gas phase, atoms numbered as in the SMILES, hydrogens last, from a machine-learned potential, ±0.1 kcal/mol)**

C1CN[C@H]2[C@H](C1)CCC[C@@H]1CCCN[C@H]12

conformer: shape, energy above the lowest (kcal/mol)
1: hydrogen bond N14-H···N3 2.08 Å, 0.00
2: differs in other angles, 3.12
3: differs in other angles, 6.54
4: differs in other angles, 7.21

C1CN[C@H]2[C@@H](C1)CCC[C@H]1CCCN[C@H]12

1: C15 on C4 axial; C7 on C5 equatorial; C9 on C10 axial; C4 on C15 equatorial, 0.00
2: differs in other angles, 3.77
3: differs in other angles, 7.71

C1CN[C@H]2[C@@H](C1)CCC[C@H]2CC[N@]1[C@H]2CCCN[C@H]21

1: C9-C10-C11-C12 26°; C10-C11-C12-N13 66°; C11-C12-N13-C14 154°; hydrogen bond N3-H···N13 2.10 Å; hydrogen bond N18-H···N3 2.26 Å, 0.00
2: C9-C10-C11-C12 -179°; C10-C11-C12-N13 -81°; C11-C12-N13-C14 -140°; hydrogen bond N3-H···N13 2.27 Å, 0.25
3: C9-C10-C11-C12 46°; C10-C11-C12-N13 77°; C11-C12-N13-C14 155°; hydrogen bond N3-H···N13 1.98 Å, 0.44
4: C9-C10-C11-C12 -62°; C10-C11-C12-N13 -54°; C11-C12-N13-C14 -84°, 0.90
5: C9-C10-C11-C12 -67°; C10-C11-C12-N13 -175°; C11-C12-N13-C14 157°, 1.90